Computed geometry (isolated molecules, Å, at the energy minimum)

24
C9H9BN2O3
C 2.034 2.256 -0.827
C -0.480 -0.964 0.439
C 0.713 2.502 -0.477
C 1.776 -0.093 -0.290
N -0.085 -1.638 1.459
C 0.432 0.139 0.040
O -0.977 -2.682 1.796
N 2.311 -1.377 -0.253
H 2.661 3.066 -1.169
C -0.084 1.442 -0.047
H 3.316 -1.397 -0.263
H 0.295 3.496 -0.529
O -2.873 -1.919 0.058
H -2.682 -2.302 0.918
C -2.582 1.871 0.688
B -1.807 -1.228 -0.410
H -3.587 2.040 0.987
H 1.927 -1.961 0.471
H -0.589 -3.031 2.600
O -1.805 -0.738 -1.672
C 2.559 0.977 -0.732
H 3.592 0.794 -1.001
C -1.440 1.684 0.342
H -2.627 -0.935 -2.129

Structure: C#Cc1cccc(N)c1/C(=N/O)B(O)O

20
C7H7NO4S
H -1.111 -2.597 2.905
C -1.315 -1.874 2.132
H 1.278 2.811 1.530
C -2.572 -1.585 1.683
C 1.106 0.597 -2.469
C -0.316 -1.110 1.471
O 2.144 0.958 0.487
O 1.076 1.798 -2.594
C -0.089 0.654 -0.390
H 0.742 -1.175 1.679
S -2.548 -0.390 0.461
O 1.766 -0.235 -3.300
H -3.508 -2.004 2.010
C -0.841 -0.260 0.534
C 1.013 1.351 0.401
H -0.749 1.426 -0.781
N 0.454 -0.095 -1.498
H 2.180 0.332 -3.960
H 0.747 -1.041 -1.327
O 0.543 2.440 1.025

Structure: O=C(O)N[C@H](C(=O)O)c1cccs1